One bond to hydrogen stretched or pressed: calculated positions (Å) and forces (eV/Å, ±0.009); atoms in the order of the SMILES, hydrogens last

molecule                       bond     relaxed length (Å)  length (Å)  force on H, away from its neighbour (eV/Å)  energy above the relaxed shape (eV)
C#CC/C=C/CO[C@H](C=C)c1ccncc1  C12–H28  1.081               0.952       6.627                                       0.376

**C#CC/C=C/CO[C@H](C=C)c1ccncc1**

atom x y z Fx Fy Fz
C1 -0.012 -4.983 0.860 0.013 -0.012 -0.007
C2 -0.828 -4.105 0.976 -0.005 0.010 0.002
C3 -1.804 -3.028 1.117 -0.023 -0.013 0.005
C4 -1.201 -1.665 1.318 0.033 0.024 -0.003
C5 0.100 -1.399 1.424 -0.055 0.015 0.004
C6 0.626 -0.017 1.650 0.015 0.000 0.028
O7 1.562 0.386 0.656 0.011 0.001 0.006
C8 1.019 0.435 -0.646 -0.026 0.019 -0.012
C9 2.123 0.735 -1.617 -0.042 -0.008 -0.030
C10 3.391 0.947 -1.277 0.035 -0.005 0.045
C11 -0.073 1.480 -0.758 -0.107 0.007 -0.038
C12 0.132 2.771 -0.278 -5.576 -1.588 -2.740
C13 -0.890 3.701 -0.400 -0.074 -0.095 -0.069
N14 -2.076 3.438 -0.961 -0.010 0.009 0.006
C15 -2.260 2.199 -1.420 0.022 0.044 0.024
C16 -1.300 1.194 -1.338 0.009 -0.064 -0.017
H17 0.701 -5.762 0.754 0.000 -0.005 0.003
H18 -2.443 -3.009 0.230 0.003 -0.001 -0.002
H19 -2.468 -3.255 1.954 0.005 0.006 -0.001
H20 -1.915 -0.850 1.382 0.007 -0.010 0.003
H21 0.826 -2.200 1.350 0.016 -0.010 -0.002
H22 1.185 0.032 2.584 -0.009 -0.001 -0.015
H23 -0.202 0.696 1.708 -0.007 -0.004 -0.003
H24 0.578 -0.536 -0.903 0.004 -0.009 -0.006
H25 1.814 0.781 -2.656 0.003 0.003 0.015
H26 4.133 1.162 -2.030 0.015 0.009 -0.019
H27 3.704 0.902 -0.245 -0.006 0.000 -0.015
H28 0.960 3.006 0.129 5.753 1.665 2.837
H29 -0.756 4.710 -0.032 0.006 0.001 0.004
H30 -3.224 1.997 -1.869 -0.011 -0.006 -0.012
H31 -1.515 0.203 -1.719 -0.001 0.018 0.009